## Reaction energies, calculated (isolated molecules, 298.15 K, ±3 kJ/mol)

reaction: type, ΔH (kJ/mol), ΔG (kJ/mol)
- O=C(NCF)OCBr + chlorine (ClCl) = O=C(NC(F)Cl)OCBr + hydrogen chloride (Cl): chlorination of a saturated carbon, -109, -108
- O=C(NCF)OCBr + water (O) = NCF + O=C(O)OCBr: hydrolysis of the C(=O)-N bond, 21, 16
- O=C(NCF)OCBr + chlorine (ClCl) = O=C(NCF)OC(Cl)Br + hydrogen chloride (Cl): chlorination of a saturated carbon, -103, -100
- O=C(NCF)OCBr + hydrogen chloride (Cl) = O=C(NCF)OCCl + hydrogen bromide (Br): exchange of bromine for chlorine, 18, 17
- COC(=O)CCC(C)C(=O)OC + methane (C) = CCC(=O)OC + CCCC(=O)OC: exchange of groups with methane, 17, 2
- COC(=O)CCC(C)C(=O)OC + chlorine (ClCl) = COC(=O)CCC(C)(Cl)C(=O)OC + hydrogen chloride (Cl): chlorination of a saturated carbon, -121, -116
- COC(=O)CCC(C)C(=O)OC + chlorine (ClCl) = COC(=O)C(C)CC(Cl)C(=O)OC + hydrogen chloride (Cl): chlorination of a saturated carbon, -109, -106
- COC(=O)CCC(C)C(=O)OC + water (O) = methanol (CO) + COC(=O)CCC(C)C(=O)O: hydrolysis of the C(=O)-O bond, 19, 11